**Deprotonation enthalpies (calculated, isolated molecules, 298.15 K, ±2 kJ/mol)**

**CC(C)c1cc2ccc(C(=O)O)cc2o1**

ion formed                     atom  deprotonation enthalpy (kJ/mol)
CC(C)c1cc2ccc(C(=O)[O-])cc2o1  O     1425

**CSC1CNCNC1F**

ion formed      atom  deprotonation enthalpy (kJ/mol)
CSC1C[N-]CNC1F  N     1577

**CC(=O)N(C(=O)OC(=O)O)C(=O)C1(O)C(C#N)NCN1C#N**

ion formed                                         atom  deprotonation enthalpy (kJ/mol)
CC(=O)N(C(=O)OC(=O)O)C(=O)C1([O-])C(C#N)NCN1C#N    O     1322
[CH2-]C(=O)N(C(=O)OC(=O)O)C(=O)C1(O)C(C#N)NCN1C#N  C     1391
CC(=O)N(C(=O)OC(=O)O)C(=O)C1(O)[C-](C#N)NCN1C#N    C     1391
CC(=O)N(C(=O)OC(=O)O)C(=O)C1(O)C(C#N)[N-]CN1C#N    N     1401

**Sc1ccnc(Cl)c1**

ion formed        atom  deprotonation enthalpy (kJ/mol)
[S-]c1ccnc(Cl)c1  S     1363

**CC(=O)CC(=O)Cc1ccccc1**

ion formed                  atom  deprotonation enthalpy (kJ/mol)
CC(=O)[CH-]C(=O)Cc1ccccc1   C     1409
CC(=O)CC(=O)[CH-]c1ccccc1   C     1430
[CH2-]C(=O)CC(=O)Cc1ccccc1  C     1480

**CC(=O)c1ccc(-c2ccccc2)c(N(C)C)c1**

ion formed                             atom  deprotonation enthalpy (kJ/mol)
[CH2-]C(=O)c1ccc(-c2ccccc2)c(N(C)C)c1  C     1511